Bonds broken and formed, calculated (gas phase, 298.15 K, bond dissociation enthalpies in kJ/mol, ±2 kJ/mol):

COC(=O)CC=CC=O + O -> COC(=O)CC=CC(=O)O + [H][H]; broken C-H in COC(=O)CC=CC=O 379.5, O-H in O 496.4; formed C-O in COC(=O)CC=CC(=O)O 454.8, H-H in [H][H] 435.4; ΔH 875.9 - 890.2 = -14.3 kJ/mol

COC(=O)CC=CCO + BrBr -> Br + COC(=O)CC(Br)=CCO; broken H-C in COC(=O)CC=CCO 450.0, Br-Br in BrBr 192.5; formed H-Br in Br 364.7, C-Br in COC(=O)CC(Br)=CCO 326.1; ΔH 642.5 - 690.8 = -48.3 kJ/mol